Calculated tautomers (isolated molecules, 298.15 K, ±2 kJ/mol)

tautomer A: tautomer B, ΔH (A to B) (kJ/mol), ΔG (A to B) (kJ/mol)
- CC(C)C1CCC(C(=N)O)CC1: CC(C)C1CCC(C(N)=O)CC1, -51.1, -55.5
- CC(C)C1CCC(=C(N)O)CC1: CC(C)C1CCC(C(N)=O)CC1, -102.6, -104.5